## Computed heats of reaction (isolated molecules, 298.15 K, ±3 kJ/mol)

reaction	type	ΔH (kJ/mol)
C#CC1CCCC(C(=O)O)O1 + C ⇌ C#CC1CCCC(C)O1 + O=CO	exchange of groups with methane	23
C#CC1CCCC(C(C)(C)C)O1 + [H][H] ⇌ C=CC1CCCC(C(C)(C)C)O1	hydrogenation of the C#C bond to C=C	-179
C#CC1CCCC(C(C)=O)O1 + [H][H] ⇌ C=CC1CCCC(C(C)=O)O1	hydrogenation of the C#C bond to C=C	-179
C#CC1CCCC(C(C)C)O1 + ClCl ⇌ C#CC1CCC(Cl)C(C(C)C)O1 + Cl	chlorination of a saturated carbon	-130
C#CC1CCCC(C(N)=O)O1 + ClCl ⇌ C#CC1(Cl)CCCC(C(N)=O)O1 + Cl	chlorination of a saturated carbon	-128
C#CC1CCCC(C=C)O1 + [H][H] ⇌ C#CC1CCCC(CC)O1	hydrogenation of the C=C bond	-133
C#CC1CCCC(C=O)O1 + ClCl ⇌ C#CC1CCC(Cl)C(C=O)O1 + Cl	chlorination of a saturated carbon	-119
C#CC1CCCC(CN)O1 + ClCl ⇌ C#CC1(Cl)CCCC(CN)O1 + Cl	chlorination of a saturated carbon	-130
C#CC1CCCC(Cc2ccccc2)O1 + ClCl ⇌ C#CC1OC(Cc2ccccc2)CCC1Cl + Cl	chlorination of a saturated carbon	-126
C#CC1CCCC(Cl)O1 + ClCl ⇌ C#CC1OC(Cl)CCC1Cl + Cl	chlorination of a saturated carbon	-120
C#CC1CCCC(OC(C)=O)O1 + [H][H] ⇌ C=CC1CCCC(OC(C)=O)O1	hydrogenation of the C#C bond to C=C	-183
C#CC1CCCC(S(C)(=O)=O)O1 + [H][H] ⇌ C=CC1CCCC(S(C)(=O)=O)O1	hydrogenation of the C#C bond to C=C	-180